## Computed bonds broken and formed (gas phase, 298.15 K, bond dissociation enthalpies in kJ/mol, from a machine-learned potential, ±2 kJ/mol)

NCCC(=O)OCBr + hydrogen sulfide (S) → NCS + CC(=O)OCBr
Broken: C-C in NCCC(=O)OCBr 336, S-H in hydrogen sulfide (S) 380
Formed: C-S in NCS 289, C-H in CC(=O)OCBr 404
ΔH = 716 - 693 = 23 kJ/mol

CP(C)(=O)C1CCCCC1 + chlorine (ClCl) → CP(C)(=O)C1CCCC(Cl)C1 + hydrogen chloride (Cl)
Broken: C-H in CP(C)(=O)C1CCCCC1 414, Cl-Cl in chlorine (ClCl) 242
Formed: C-Cl in CP(C)(=O)C1CCCC(Cl)C1 362, H-Cl in hydrogen chloride (Cl) 431
ΔH = 656 - 793 = -137 kJ/mol